# Computed conformers (gas phase, atoms numbered as in the SMILES, hydrogens last, ±0.004 eV)

## C1CCC[C@H]2[C@H](CC1)CC[C@H]1CC[C@@H]12

conformer: shape | ΔE (eV)
- 1: C4 on C5 equatorial; C7 on C6 equatorial; C12 on C11 equatorial; C13 on C14 equatorial | 0.000
- 2: C4 on C5 equatorial; C7 on C6 equatorial; C12 on C11 equatorial; C13 on C14 equatorial | 0.127
- 3: differs in other angles | 0.190
- 4: differs in other angles | 0.386

## C1CCC[C@H]2[C@H](CC1)CC[C@@H]1CC[C@H]12

conformer: shape; ΔE (eV)
- 1: differs in other angles; 0.000
- 2: differs in other angles; 0.004
- 3: differs in other angles; 0.071
- 4: differs in other angles; 0.126

## C1CCC[C@H]2[C@H](CC1)CC[C@@H]1CC[C@@H]12

- 1: differs in other angles; 0.000
- 2: differs in other angles; 0.150
- 3: differs in other angles; 0.161
- 4: differs in other angles; 0.173
- 5: differs in other angles; 0.196

## CS(=O)(=O)c1cccc(CCc2cc(N)c(Cl)o2)c1

conformer: shape | ΔE (eV)
- 1: C1-S2-C5-C6 -111°; C8-C9-C10-C11 -101°; C9-C10-C11-C12 -64°; C10-C11-C12-C13 102°; C13-C14-N15-H31 -59° | 0.000
- 2: C1-S2-C5-C6 -88°; C8-C9-C10-C11 -89°; C9-C10-C11-C12 59°; C10-C11-C12-C13 -113°; C13-C14-N15-H31 -41° | 0.086
- 3: C1-S2-C5-C6 -94°; C8-C9-C10-C11 -133°; C9-C10-C11-C12 51°; C10-C11-C12-C13 -111°; C13-C14-N15-H31 40° | 0.122

## COC(=O)/C=C(/c1ccccc1)C1CC1

- 1: C1-O2-C3-O4 0°; O2-C3-C5-C6 180°; C5-C6-C7-C8 -86°; C5-C6-C13-C14 145° | 0.000
- 2: C1-O2-C3-O4 -1°; O2-C3-C5-C6 -23°; C5-C6-C7-C8 37°; C5-C6-C13-C14 -71° | 0.122
- 3: C1-O2-C3-O4 -2°; O2-C3-C5-C6 -34°; C5-C6-C7-C8 34°; C5-C6-C13-C14 -62° | 0.125

## C[C@H](CN)CCl

- 1: C1-C2-C3-N4 -177°; C2-C3-N4-H13 -161°; C1-C2-C5-Cl6 67° | 0.000
- 2: C1-C2-C3-N4 -60°; C2-C3-N4-H13 -161°; C1-C2-C5-Cl6 -171° | 0.014
- 3: C1-C2-C3-N4 -63°; C2-C3-N4-H13 73°; C1-C2-C5-Cl6 -65° | 0.038
- 4: C1-C2-C3-N4 61°; C2-C3-N4-H13 165°; C1-C2-C5-Cl6 -174° | 0.045
- 5: C1-C2-C3-N4 -68°; C2-C3-N4-H13 -67°; C1-C2-C5-Cl6 -179° | 0.047